# Bond strengths (computed, gas phase, 298.15 K, ±2 kJ/mol)

## Oc1ccnc(Br)c1

bond: radicals formed; bond dissociation enthalpy (kJ/mol)
- C-Br: Oc1c[c]ncc1 + bromine atom ([Br]); 324.3
- O-H: [O]c1ccnc(Br)c1 + hydrogen atom ([H]); 400.0
- C-H: Oc1c[c]nc(Br)c1 + hydrogen atom ([H]); 454.1
- C-O: hydroxyl radical ([OH]) + Brc1c[c]ccn1; 472.0
- C-H: Oc1[c]c(Br)ncc1 + hydrogen atom ([H]); 480.5
- C-H: Oc1[c]cnc(Br)c1 + hydrogen atom ([H]); 480.8

## Oc1ccnc(C(F)(F)F)c1

- O-H: [O]c1ccnc(C(F)(F)F)c1 + hydrogen atom ([H]); 401.0
- C-C: Oc1c[c]ncc1 + F[C](F)F; 436.4
- C-H: Oc1c[c]nc(C(F)(F)F)c1 + hydrogen atom ([H]); 453.5
- C-O: hydroxyl radical ([OH]) + FC(F)(F)c1c[c]ccn1; 473.7
- C-H: Oc1[c]cnc(C(F)(F)F)c1 + hydrogen atom ([H]); 479.8
- C-H: Oc1[c]c(C(F)(F)F)ncc1 + hydrogen atom ([H]); 481.4
- C-F: Oc1ccnc([C](F)F)c1 + fluorine atom ([F]); 499.7

## Oc1ccnc(C2CC2)c1

- O-H: [O]c1ccnc(C2CC2)c1 + hydrogen atom ([H]); 393.8
- C-H: Oc1ccnc([C]2CC2)c1 + hydrogen atom ([H]); 425.7
- C-H: Oc1c[c]nc(C2CC2)c1 + hydrogen atom ([H]); 448.9
- C-H: Oc1ccnc(C2[CH]C2)c1 + hydrogen atom ([H]); 460.9
- C-C: Oc1c[c]ncc1 + [CH]1CC1; 464.2
- C-O: hydroxyl radical ([OH]) + [c]1ccnc(C2CC2)c1; 470.4
- C-H: Oc1[c]c(C2CC2)ncc1 + hydrogen atom ([H]); 475.2
- C-H: Oc1[c]cnc(C2CC2)c1 + hydrogen atom ([H]); 485.2

## Oc1ccnc(F)c1

- O-H: [O]c1ccnc(F)c1 + hydrogen atom ([H]); 400.7
- C-H: Oc1c[c]nc(F)c1 + hydrogen atom ([H]); 455.1
- C-O: hydroxyl radical ([OH]) + Fc1c[c]ccn1; 473.9
- C-H: Oc1[c]cnc(F)c1 + hydrogen atom ([H]); 482.7
- C-H: Oc1[c]c(F)ncc1 + hydrogen atom ([H]); 484.4
- C-F: Oc1c[c]ncc1 + fluorine atom ([F]); 528.5

## Sc1cc(Cc2ccccc2)ccn1

- C-H: Sc1cc([CH]c2ccccc2)ccn1 + hydrogen atom ([H]); 349.9
- C-S: sulfanyl radical ([SH]) + [c]1cc(Cc2ccccc2)ccn1; 355.8
- S-H: [S]c1cc(Cc2ccccc2)ccn1 + hydrogen atom ([H]); 360.3
- C-C: Sc1c[c]ccn1 + benzyl radical ([CH2]c1ccccc1); 380.6
- C-C: [CH2]c1ccnc(S)c1 + phenyl radical ([c]1ccccc1); 383.9
- C-H: Sc1cc(Cc2ccccc2)c[c]n1 + hydrogen atom ([H]); 451.2
- C-H: Sc1cc(Cc2c[c]ccc2)ccn1 + hydrogen atom ([H]); 471.3
- C-H: Sc1cc(Cc2[c]cccc2)ccn1 + hydrogen atom ([H]); 471.4
- C-H: Sc1cc(Cc2cc[c]cc2)ccn1 + hydrogen atom ([H]); 472.8
- C-H: Sc1[c]c(Cc2ccccc2)ccn1 + hydrogen atom ([H]); 474.8
- C-H: Sc1cc(Cc2ccccc2)[c]cn1 + hydrogen atom ([H]); 478.2

## Sc1ccnc(Br)c1

- C-Br: Sc1c[c]ncc1 + bromine atom ([Br]); 323.8
- S-H: [S]c1ccnc(Br)c1 + hydrogen atom ([H]); 354.4
- C-S: sulfanyl radical ([SH]) + Brc1c[c]ccn1; 368.2
- C-H: Sc1c[c]nc(Br)c1 + hydrogen atom ([H]); 453.6
- C-H: Sc1[c]cnc(Br)c1 + hydrogen atom ([H]); 478.6
- C-H: Sc1[c]c(Br)ncc1 + hydrogen atom ([H]); 478.6